Vibrations (calculated, isolated molecules, harmonic)

CC(=O)N[C@H]1NC[C@H]2CCC[C@H]2[C@@H](OC(=O)N2CCNC2)[C@H]1N, C15H27N5O3

Harmonic vibrations (cm^-1): 16, 37, 50, 51, 55, 57, 75, 82, 107, 120, 135, 150, 184, 200, 208, 241, 254, 274, 288, 292, 307, 313, 333, 349, 375, 390, 417, 441, 499, 521, 536, 577, 598, 605, 636, 642, 680, 707, 745, 758, 777, 788, 806, 860, 867, 880, 884, 889, 906, 931, 939, 942, 965, 969, 975, 982, 998, 1008, 1028, 1033, 1038, 1052, 1060, 1074, 1093, 1116, 1122, 1135, 1148, 1164, 1169, 1174, 1196, 1203, 1207, 1211, 1213, 1249, 1256, 1258, 1264, 1291, 1295, 1318, 1318, 1331, 1335, 1342, 1350, 1354, 1366, 1371, 1376, 1380, 1383, 1390, 1399, 1405, 1413, 1415, 1432, 1458, 1478, 1481, 1489, 1491, 1497, 1506, 1511, 1516, 1518, 1527, 1530, 1537, 1644, 1735, 1761, 3014, 3017, 3022, 3025, 3036, 3037, 3040, 3043, 3043, 3058, 3063, 3081, 3090, 3094, 3098, 3098, 3106, 3115, 3116, 3139, 3143, 3147, 3498, 3511, 3513, 3588, 3636
Zero-point energy: 11.992 eV
Entropy at 298.15 K (vibrations below 60 cm^-1 counted as 60): 659.2 J/(mol K)
Rotational constants (GHz): 0.343, 0.183, 0.147

CC(=O)N[C@H]1NC[C@H]2CCC[C@@H]2[C@@H](OC(=O)N2CCNC2)[C@@H]1N, C15H27N5O3

Harmonic vibrations (cm^-1): 14, 23, 34, 46, 48, 52, 59, 73, 81, 112, 119, 124, 162, 174, 184, 212, 233, 277, 281, 293, 304, 330, 338, 360, 374, 393, 432, 467, 476, 500, 539, 561, 586, 594, 621, 628, 650, 659, 680, 753, 773, 780, 788, 838, 856, 868, 903, 906, 911, 926, 946, 962, 970, 972, 979, 996, 1010, 1020, 1030, 1033, 1049, 1060, 1074, 1103, 1107, 1126, 1142, 1148, 1154, 1154, 1161, 1174, 1192, 1198, 1208, 1215, 1221, 1226, 1254, 1255, 1272, 1274, 1280, 1296, 1318, 1319, 1329, 1330, 1338, 1347, 1358, 1361, 1368, 1376, 1388, 1399, 1401, 1411, 1419, 1420, 1430, 1452, 1476, 1479, 1493, 1494, 1498, 1505, 1508, 1511, 1522, 1531, 1540, 1546, 1662, 1739, 1769, 2986, 3003, 3014, 3017, 3031, 3034, 3036, 3053, 3053, 3055, 3061, 3066, 3070, 3074, 3088, 3099, 3099, 3117, 3133, 3134, 3139, 3161, 3473, 3512, 3534, 3575, 3629
Zero-point energy: 11.961 eV
Entropy at 298.15 K (vibrations below 60 cm^-1 counted as 60): 673.6 J/(mol K)
Rotational constants (GHz): 0.325, 0.170, 0.126

COc1cccc2c1[C@H](S(N)(=O)=O)C2, C9H11NO3S

Harmonic vibrations (cm^-1): 50, 64, 87, 119, 194, 196, 230, 246, 271, 293, 301, 337, 402, 454, 481, 505, 519, 548, 560, 582, 647, 663, 701, 734, 754, 780, 877, 884, 887, 949, 979, 982, 1001, 1072, 1107, 1117, 1121, 1156, 1183, 1186, 1198, 1205, 1214, 1230, 1262, 1281, 1309, 1373, 1417, 1469, 1478, 1484, 1506, 1519, 1526, 1606, 1645, 1661, 3033, 3081, 3098, 3108, 3142, 3162, 3187, 3211, 3217, 3500, 3625
Zero-point energy: 5.329 eV
Entropy at 298.15 K (vibrations below 60 cm^-1 counted as 60): 467.3 J/(mol K)
Rotational constants (GHz): 0.977, 0.539, 0.386

CNC[C@]1(CO)C[C@H](S)[C@H]2C[C@H]21, C9H17NOS

Harmonic vibrations (cm^-1): 69, 89, 98, 124, 171, 172, 198, 210, 253, 261, 313, 318, 350, 375, 396, 446, 529, 659, 687, 689, 727, 751, 826, 860, 871, 874, 913, 945, 951, 977, 994, 1003, 1019, 1037, 1055, 1090, 1104, 1120, 1125, 1134, 1152, 1164, 1194, 1210, 1228, 1247, 1268, 1287, 1295, 1332, 1341, 1369, 1379, 1405, 1411, 1461, 1483, 1489, 1494, 1501, 1505, 1511, 1519, 1526, 2699, 2968, 2992, 2993, 3047, 3050, 3068, 3078, 3088, 3095, 3133, 3139, 3183, 3191, 3231, 3516, 3610
Zero-point energy: 6.920 eV
Entropy at 298.15 K (vibrations below 60 cm^-1 counted as 60): 463.9 J/(mol K)
Rotational constants (GHz): 1.062, 0.635, 0.481

CNC[C@]1(CO)C[C@H](S)[C@@H]2C[C@@H]21, C9H17NOS

Harmonic vibrations (cm^-1): 64, 84, 110, 131, 166, 180, 208, 220, 243, 258, 306, 332, 353, 378, 398, 473, 521, 578, 673, 682, 743, 768, 841, 859, 870, 883, 928, 952, 968, 973, 983, 991, 1023, 1040, 1059, 1090, 1109, 1122, 1128, 1140, 1144, 1185, 1191, 1200, 1230, 1258, 1267, 1299, 1302, 1320, 1345, 1368, 1382, 1398, 1406, 1461, 1482, 1487, 1489, 1500, 1506, 1509, 1516, 1524, 2694, 2953, 2977, 2987, 3042, 3049, 3059, 3070, 3085, 3100, 3131, 3132, 3190, 3199, 3225, 3502, 3630
Zero-point energy: 6.919 eV
Entropy at 298.15 K (vibrations below 60 cm^-1 counted as 60): 463.5 J/(mol K)
Rotational constants (GHz): 1.523, 0.456, 0.428

CNC[C@]1(CO)C[C@@H](S)[C@H]2C[C@H]21, C9H17NOS

Harmonic vibrations (cm^-1): 68, 91, 103, 118, 164, 180, 197, 222, 250, 265, 316, 322, 350, 374, 403, 500, 506, 571, 659, 677, 746, 769, 824, 862, 869, 880, 927, 951, 969, 976, 981, 999, 1024, 1041, 1055, 1086, 1102, 1109, 1123, 1137, 1152, 1176, 1194, 1209, 1228, 1250, 1278, 1295, 1310, 1321, 1344, 1369, 1380, 1402, 1407, 1461, 1483, 1488, 1489, 1500, 1506, 1512, 1517, 1524, 2694, 2952, 2971, 2987, 3044, 3053, 3058, 3070, 3086, 3105, 3132, 3139, 3182, 3195, 3231, 3519, 3634
Zero-point energy: 6.919 eV
Entropy at 298.15 K (vibrations below 60 cm^-1 counted as 60): 463.9 J/(mol K)
Rotational constants (GHz): 1.400, 0.477, 0.429